## Isomers of C12H27BN3O2P, computed (gas phase, 298.15 K, from a machine-learned potential, ±0.013 eV)

isomer,enthalpy above the lowest of these (eV)
C[P@](CB(O)O)[C@H]1N[C@@H]2CCCC[C@@H]2CC[C@H]1NN,0.363
C[P@](CB(O)O)[C@H]1N[C@H]2CCCC[C@@H]2CC[C@H]1NN,0.000
C[P@](CB(O)O)[C@@H]1N[C@H]2CCCC[C@H]2CC[C@H]1NN,0.136
C[P@](CB(O)O)[C@H]1N[C@H]2CCCC[C@H]2CC[C@@H]1NN,0.125